## Calculated geometry (isolated molecules, Å, at the energy minimum)

### FC(F)(F)C[SiH2]c1ccncc1, C7H8F3NSi

20
C7H8F3NSi
F -1.5918 -0.7290 -3.0261
C -2.0937 -0.6440 -1.7853
F -1.5284 -1.6280 -1.0681
F -3.3988 -0.9322 -1.8758
C -1.8534 0.7037 -1.1770
Si -0.0453 1.2147 -0.9889
C 0.8071 0.3099 0.3998
C 1.3310 -0.9762 0.2443
C 1.9494 -1.5979 1.3218
N 2.0819 -1.0364 2.5267
C 1.5852 0.1926 2.6770
C 0.9507 0.8966 1.6592
H -2.3412 0.7188 -0.2019
H -2.3581 1.4359 -1.8083
H -0.0600 2.6538 -0.6636
H 0.6603 0.9793 -2.2606
H 1.2615 -1.4990 -0.7003
H 2.3585 -2.5944 1.2155
H 1.7040 0.6368 3.6571
H 0.5811 1.8950 1.8543

Rotational constants (GHz): 1.690, 0.433, 0.394

### CC(C)[C@@]1(F)CCC[C@@H](C#N)C1, C10H16FN

28
C10H16FN
C -1.0712 1.5865 -2.2390
C -1.3788 0.8535 -0.9370
C -1.7789 1.8511 0.1462
C -0.2338 -0.0700 -0.5127
F -0.0404 -0.9671 -1.5881
C 1.0982 0.6273 -0.2856
C 2.2022 -0.3619 0.0760
C 1.8222 -1.2115 1.2809
C 0.5002 -1.9374 1.0128
C 0.1112 -2.7515 2.1657
N -0.1948 -3.3701 3.0940
C -0.6114 -0.9363 0.6801
H -0.7341 0.9004 -3.0125
H -0.3050 2.3482 -2.0923
H -1.9678 2.0914 -2.5964
H -2.2269 0.1864 -1.1187
H -2.0868 1.3666 1.0708
H -0.9615 2.5366 0.3724
H -2.6176 2.4506 -0.2051
H 1.3712 1.1827 -1.1818
H 0.9732 1.3495 0.5245
H 3.1253 0.1799 0.2814
H 2.3952 -1.0116 -0.7791
H 1.7027 -0.5805 2.1656
H 2.6033 -1.9373 1.5049
H 0.6297 -2.6106 0.1633
H -1.5408 -1.4623 0.4594
H -0.7847 -0.3026 1.5504

Rotational constants (GHz): 1.584, 0.600, 0.531

### CC(C)[C@@]1(F)CCC[C@H](C#N)C1, C10H16FN

28
C10H16FN
C 1.0332 2.2877 -1.2960
C 1.3456 0.8265 -0.9872
C 2.5275 0.7343 -0.0265
C 0.1073 0.0597 -0.5110
F -0.8453 0.1929 -1.5393
C 0.3609 -1.4339 -0.3690
C -0.9022 -2.1872 0.0316
C -1.4490 -1.6447 1.3442
C -1.7515 -0.1449 1.2389
C -2.9360 0.0836 0.4006
N -3.9025 0.2477 -0.2127
C -0.5255 0.6392 0.7468
H 0.8647 2.8585 -0.3821
H 0.1545 2.3815 -1.9296
H 1.8778 2.7435 -1.8115
H 1.6279 0.3375 -1.9244
H 3.3811 1.2611 -0.4510
H 2.8359 -0.2919 0.1639
H 2.2990 1.2081 0.9291
H 0.7540 -1.8056 -1.3164
H 1.1286 -1.5910 0.3913
H -0.6826 -3.2499 0.1328
H -1.6554 -2.0852 -0.7510
H -2.3480 -2.1806 1.6466
H -0.7053 -1.7777 2.1345
H -2.0162 0.2349 2.2275
H -0.7958 1.6795 0.5737
H 0.2175 0.6162 1.5462

Rotational constants (GHz): 1.487, 0.723, 0.614

### CO[C@@]12S[C@@H]1[C@@H]1CCCC[C@@H]1[C@@H]2OC(F)(F)F, C11H15F3O2S

32
C11H15F3O2S
C 2.1037 -2.1320 -2.3474
O 0.7085 -2.0487 -2.0734
C 0.3445 -0.9614 -1.3218
S 0.4111 0.6893 -2.0896
C -0.9833 -0.3597 -1.5385
C -1.6291 -0.0934 -0.1949
C -2.5955 1.0874 -0.1107
C -1.9103 2.4214 0.1583
C -1.0404 2.3161 1.4039
C 0.0825 1.3099 1.1857
C -0.4628 -0.0776 0.8273
C 0.5851 -1.0067 0.1765
O 1.9472 -0.6462 0.4773
C 2.4894 -1.2814 1.5189
F 3.6845 -0.7690 1.7467
F 2.6364 -2.5969 1.2997
F 1.7591 -1.1681 2.6366
H 2.2308 -2.9831 -3.0081
H 2.4367 -1.2209 -2.8467
H 2.6808 -2.2831 -1.4366
H -1.5895 -0.7400 -2.3500
H -2.2097 -1.0044 -0.0048
H -3.1876 1.1287 -1.0273
H -3.2980 0.8975 0.7056
H -2.6683 3.1959 0.2834
H -1.2901 2.7102 -0.6926
H -1.6615 2.0125 2.2534
H -0.6124 3.2867 1.6560
H 0.6922 1.2207 2.0852
H 0.7316 1.6755 0.3936
H -0.8122 -0.5356 1.7543
H 0.4267 -2.0439 0.4801

Rotational constants (GHz): 0.605, 0.371, 0.273